**Computed conformers (gas phase, atoms numbered as in the SMILES, hydrogens last, from a machine-learned potential, ±0.4 kJ/mol)**

C=C/C=C/N[C@@H](C=C)COC:

conformer	shape	relative energy (kJ/mol)
1	C1-C2-C3-C4 180°; C3-C4-N5-C6 -17°; C4-N5-C6-C7 80°; N5-C6-C7-C8 10°; N5-C6-C9-O10 59°	0.00
2	C1-C2-C3-C4 179°; C3-C4-N5-C6 -15°; C4-N5-C6-C7 76°; N5-C6-C7-C8 -144°; N5-C6-C9-O10 54°	0.58
3	C1-C2-C3-C4 -179°; C3-C4-N5-C6 150°; C4-N5-C6-C7 71°; N5-C6-C7-C8 15°; N5-C6-C9-O10 60°	4.41
4	C1-C2-C3-C4 179°; C3-C4-N5-C6 8°; C4-N5-C6-C7 76°; N5-C6-C7-C8 -1°; N5-C6-C9-O10 177°	8.87
5	C1-C2-C3-C4 -180°; C3-C4-N5-C6 -12°; C4-N5-C6-C7 163°; N5-C6-C7-C8 128°; N5-C6-C9-O10 165°	9.61

CS(=O)(=O)C[C@@](N)(C#N)Cc1ccccc1:

conformer	shape	relative energy (kJ/mol)
1	C1-S2-C5-C6 -85°; S2-C5-C6-N7 -67°; C5-C6-N7-H22 60°; C5-C6-C10-C11 -58°; C6-C10-C11-C12 98°; hydrogen bond N7-H···O3 2.10 Å	0.00
2	C1-S2-C5-C6 -86°; S2-C5-C6-N7 -62°; C5-C6-N7-H22 -66°; C5-C6-C10-C11 -56°; C6-C10-C11-C12 97°; hydrogen bond N7-H···O3 2.12 Å	8.08
3	C1-S2-C5-C6 161°; S2-C5-C6-N7 45°; C5-C6-N7-H22 -68°; C5-C6-C10-C11 -48°; C6-C10-C11-C12 -79°	11.39
4	C1-S2-C5-C6 82°; S2-C5-C6-N7 -170°; C5-C6-N7-H22 -69°; C5-C6-C10-C11 59°; C6-C10-C11-C12 87°	11.43
5	C1-S2-C5-C6 158°; S2-C5-C6-N7 -71°; C5-C6-N7-H22 63°; C5-C6-C10-C11 175°; C6-C10-C11-C12 87°; hydrogen bond N7-H···O3 2.13 Å	12.62

CN(C)CNC(=O)c1nn[nH]n1:

conformer	shape	relative energy (kJ/mol)
1	C1-N2-C4-N5 63°; N2-C4-N5-C6 -98°; C4-N5-C6-O7 -2°; N5-C6-C8-N9 -2°	0.00
2	C1-N2-C4-N5 70°; N2-C4-N5-C6 -109°; C4-N5-C6-O7 -4°; N5-C6-C8-N9 -2°	3.69
3	C1-N2-C4-N5 64°; N2-C4-N5-C6 97°; C4-N5-C6-O7 2°; N5-C6-C8-N9 -179°	7.54

N#CCCOC(=O)CCCO:

conformer	shape	relative energy (kJ/mol)
1	C2-C3-C4-O5 -62°; C3-C4-O5-C6 161°; C4-O5-C6-O7 10°; O5-C6-C8-C9 108°; C6-C8-C9-C10 -65°; hydrogen bond O11-H···N1 2.22 Å	0.00
2	C2-C3-C4-O5 64°; C3-C4-O5-C6 178°; C4-O5-C6-O7 -2°; O5-C6-C8-C9 -171°; C6-C8-C9-C10 80°; hydrogen bond O11-H···O7 2.23 Å	6.91
3	C2-C3-C4-O5 56°; C3-C4-O5-C6 76°; C4-O5-C6-O7 -1°; O5-C6-C8-C9 41°; C6-C8-C9-C10 63°	7.02
4	C2-C3-C4-O5 173°; C3-C4-O5-C6 80°; C4-O5-C6-O7 -2°; O5-C6-C8-C9 166°; C6-C8-C9-C10 -70°	7.67
5	C2-C3-C4-O5 179°; C3-C4-O5-C6 -179°; C4-O5-C6-O7 0°; O5-C6-C8-C9 -168°; C6-C8-C9-C10 69°	8.15

CBCCc1ccccc1:

conformer	shape	relative energy (kJ/mol)
1	C1-B2-C3-C4 150°; B2-C3-C4-C5 -67°; C3-C4-C5-C6 94°	0.00
2	C1-B2-C3-C4 -16°; B2-C3-C4-C5 -65°; C3-C4-C5-C6 119°	1.49
3	C1-B2-C3-C4 -179°; B2-C3-C4-C5 180°; C3-C4-C5-C6 88°	2.09
4	C1-B2-C3-C4 0°; B2-C3-C4-C5 180°; C3-C4-C5-C6 89°	2.52

c1nc2c(s1)SCCCO2:

conformer	shape	relative energy (kJ/mol)
1	differs in other angles	0.00
2	differs in other angles	1.02

17
c1nc2c(s1)SCCCO2 conformer 1, 0.00 kJ/mol
C -1.490 2.561 1.384
N -0.374 1.961 1.689
C 0.042 1.197 0.637
C -0.761 1.203 -0.477
S -2.123 2.210 -0.172
S -0.499 0.410 -2.003
C -0.222 -1.288 -1.442
C 1.070 -1.501 -0.668
C 1.101 -0.902 0.726
O 1.206 0.524 0.749
H -2.000 3.239 2.050
H -0.203 -1.867 -2.366
H -1.090 -1.607 -0.863
H 1.913 -1.110 -1.240
H 1.222 -2.578 -0.553
H 0.221 -1.204 1.301
H 1.989 -1.250 1.249

17
c1nc2c(s1)SCCCO2 conformer 2, 1.02 kJ/mol
C -0.836 -1.732 2.692
N -1.398 -0.718 2.101
C -0.727 -0.414 0.952
C 0.370 -1.194 0.664
S 0.552 -2.369 1.912
S 1.561 -1.049 -0.612
C 1.539 0.757 -0.762
C 0.338 1.275 -1.546
C -0.967 0.610 -1.155
O -1.196 0.644 0.256
H -1.213 -2.172 3.601
H 1.556 1.162 0.249
H 2.472 1.031 -1.251
H 0.488 1.103 -2.614
H 0.262 2.354 -1.394
H -1.809 1.137 -1.598
H -0.990 -0.427 -1.494